## Torsional energies of N[C@@H](O)Cl (calculated, gas phase, the rest relaxed at each angle, atoms numbered as in the SMILES, hydrogens last, from a machine-learned potential, ±0.1 kcal/mol)

| N1-C2-O3-H8 angle (degrees) | energy (kcal/mol) |
| --- | --- |
| 0 | 2.0 |
| 30 | 2.0 |
| 60 | 1.7 |
| 90 | 1.8 |
| 120 | 1.6 |
| 150 | 0.4 |
| 180 | 0.1 |
| 210 | 1.5 |
| 240 | 3.0 |
| 270 | 3.0 |
| 300 | 1.9 |
| 330 | 1.5 |